Calculated conformers (isolated molecules, atoms numbered as in the SMILES, hydrogens last, ±0.4 kJ/mol):

**CN(C)CCCCC1CC1**

conformer: shape | ΔE (kJ/mol)
1: C1-N2-C4-C5 65°; N2-C4-C5-C6 50°; C4-C5-C6-C7 56°; C5-C6-C7-C8 176°; C6-C7-C8-C9 81° | 0.00
2: C1-N2-C4-C5 -66°; N2-C4-C5-C6 -52°; C4-C5-C6-C7 -56°; C5-C6-C7-C8 -59°; C6-C7-C8-C9 -149° | 1.56
3: C1-N2-C4-C5 -170°; N2-C4-C5-C6 174°; C4-C5-C6-C7 -179°; C5-C6-C7-C8 179°; C6-C7-C8-C9 84° | 1.70
4: C1-N2-C4-C5 66°; N2-C4-C5-C6 57°; C4-C5-C6-C7 176°; C5-C6-C7-C8 64°; C6-C7-C8-C9 -92° | 2.26
5: C1-N2-C4-C5 66°; N2-C4-C5-C6 56°; C4-C5-C6-C7 180°; C5-C6-C7-C8 -64°; C6-C7-C8-C9 -150° | 2.35

**CN(C)CCCCCN**

1: C1-N2-C4-C5 177°; N2-C4-C5-C6 -54°; C4-C5-C6-C7 -177°; C5-C6-C7-C8 -55°; C6-C7-C8-N9 -52° | 0.00
2: C1-N2-C4-C5 172°; N2-C4-C5-C6 -57°; C4-C5-C6-C7 -176°; C5-C6-C7-C8 180°; C6-C7-C8-N9 180° | 0.17
3: C1-N2-C4-C5 -66°; N2-C4-C5-C6 -51°; C4-C5-C6-C7 -59°; C5-C6-C7-C8 -178°; C6-C7-C8-N9 65° | 0.67
4: C1-N2-C4-C5 66°; N2-C4-C5-C6 52°; C4-C5-C6-C7 57°; C5-C6-C7-C8 56°; C6-C7-C8-N9 61° | 1.83
5: C1-N2-C4-C5 67°; N2-C4-C5-C6 57°; C4-C5-C6-C7 -178°; C5-C6-C7-C8 -62°; C6-C7-C8-N9 -59° | 2.66

**CN(C)CCCCCc1ccccc1**

1: C1-N2-C4-C5 173°; N2-C4-C5-C6 -56°; C4-C5-C6-C7 -179°; C5-C6-C7-C8 -179°; C6-C7-C8-C9 -65° | 0.00
2: C1-N2-C4-C5 173°; N2-C4-C5-C6 -54°; C4-C5-C6-C7 -175°; C5-C6-C7-C8 -179°; C6-C7-C8-C9 65° | 0.05
3: C1-N2-C4-C5 172°; N2-C4-C5-C6 -55°; C4-C5-C6-C7 -176°; C5-C6-C7-C8 -178°; C6-C7-C8-C9 -62° | 0.08
4: C1-N2-C4-C5 -67°; N2-C4-C5-C6 -57°; C4-C5-C6-C7 -176°; C5-C6-C7-C8 180°; C6-C7-C8-C9 -180° | 0.38
5: C1-N2-C4-C5 -173°; N2-C4-C5-C6 48°; C4-C5-C6-C7 55°; C5-C6-C7-C8 178°; C6-C7-C8-C9 58° | 0.99

**CN(C)CCCCS**

1: C1-N2-C4-C5 -66°; N2-C4-C5-C6 -49°; C4-C5-C6-C7 -57°; C5-C6-C7-S8 -174°; C6-C7-S8-H23 -63° | 0.00
2: C1-N2-C4-C5 -65°; N2-C4-C5-C6 -50°; C4-C5-C6-C7 -56°; C5-C6-C7-S8 -178°; C6-C7-S8-H23 62° | 0.19
3: C1-N2-C4-C5 -67°; N2-C4-C5-C6 -58°; C4-C5-C6-C7 178°; C5-C6-C7-S8 67°; C6-C7-S8-H23 -71° | 0.74
4: C1-N2-C4-C5 -68°; N2-C4-C5-C6 -174°; C4-C5-C6-C7 179°; C5-C6-C7-S8 179°; C6-C7-S8-H23 63° | 2.08
5: C1-N2-C4-C5 -61°; N2-C4-C5-C6 -56°; C4-C5-C6-C7 -56°; C5-C6-C7-S8 93°; C6-C7-S8-H23 -27° | 2.46

**COC(=O)CCCCC(C)=O**

1: C1-O2-C3-O4 3°; O2-C3-C5-C6 171°; C3-C5-C6-C7 -80°; C5-C6-C7-C8 74°; C6-C7-C8-C9 -81° | 0.00
2: C1-O2-C3-O4 1°; O2-C3-C5-C6 -168°; C3-C5-C6-C7 83°; C5-C6-C7-C8 -67°; C6-C7-C8-C9 -66° | 4.77
3: C1-O2-C3-O4 5°; O2-C3-C5-C6 72°; C3-C5-C6-C7 86°; C5-C6-C7-C8 -49°; C6-C7-C8-C9 -60° | 5.85
4: C1-O2-C3-O4 -1°; O2-C3-C5-C6 163°; C3-C5-C6-C7 -70°; C5-C6-C7-C8 177°; C6-C7-C8-C9 178° | 6.02
5: C1-O2-C3-O4 0°; O2-C3-C5-C6 -74°; C3-C5-C6-C7 -52°; C5-C6-C7-C8 -53°; C6-C7-C8-C9 -64° | 7.11

**COC(=O)CCCCC(F)(F)F**

1: C1-O2-C3-O4 1°; O2-C3-C5-C6 -168°; C3-C5-C6-C7 70°; C5-C6-C7-C8 -179°; C6-C7-C8-C9 -177° | 0.00
2: C1-O2-C3-O4 -1°; O2-C3-C5-C6 171°; C3-C5-C6-C7 -71°; C5-C6-C7-C8 171°; C6-C7-C8-C9 66° | 2.90
3: C1-O2-C3-O4 1°; O2-C3-C5-C6 106°; C3-C5-C6-C7 -56°; C5-C6-C7-C8 -60°; C6-C7-C8-C9 -176° | 3.09
4: C1-O2-C3-O4 1°; O2-C3-C5-C6 -145°; C3-C5-C6-C7 63°; C5-C6-C7-C8 62°; C6-C7-C8-C9 176° | 3.43
5: C1-O2-C3-O4 1°; O2-C3-C5-C6 75°; C3-C5-C6-C7 52°; C5-C6-C7-C8 57°; C6-C7-C8-C9 171° | 3.58